# Electron affinities of radicals (computed, isolated molecules, 298.15 K, ±2 kJ/mol)

radical                  anion                     electron affinity (kJ/mol)
COC([O])(CC#N)C(C)(C)C   COC([O-])(CC#N)C(C)(C)C   300
COC(O)([CH]C#N)C(C)(C)C  COC(O)([CH-]C#N)C(C)(C)C  202